Calculated proton affinities of O=C(O)c1nc2ccc(O)cc2[nH]1 (isolated molecules, 298.15 K, ±0.6 kcal/mol)

ion formed: atom, proton affinity (kcal/mol)
O=C(O)c1[nH]c2cc(O)ccc2[nH+]1: N, 221.9
OC(=[OH+])c1nc2ccc(O)cc2[nH]1: O, 202.1
O=C([OH2+])c1nc2ccc(O)cc2[nH]1: O, 182.0
O=C(O)c1nc2ccc([OH2+])cc2[nH]1: O, 174.9